Conformers, calculated (isolated molecules, atoms numbered as in the SMILES, hydrogens last, ±0.1 kcal/mol):

**CP(C)[C@H](CC(F)(F)F)N=O**

{"conformer": "1", "shape": "C1-P2-C4-C5 74°; P2-C4-C5-C6 155°; C4-C5-C6-F7 177°; P2-C4-N10-O11 100°", "energy_above_the_lowest_kcal_per_mol": 0.00}
{"conformer": "2", "shape": "C1-P2-C4-C5 -178°; P2-C4-C5-C6 95°; C4-C5-C6-F7 61°; P2-C4-N10-O11 106°", "energy_above_the_lowest_kcal_per_mol": 0.96}
{"conformer": "3", "shape": "C1-P2-C4-C5 -78°; P2-C4-C5-C6 153°; C4-C5-C6-F7 176°; P2-C4-N10-O11 103°", "energy_above_the_lowest_kcal_per_mol": 1.67}
{"conformer": "4", "shape": "C1-P2-C4-C5 41°; P2-C4-C5-C6 154°; C4-C5-C6-F7 177°; P2-C4-N10-O11 105°", "energy_above_the_lowest_kcal_per_mol": 2.25}

**NC[C@]12CCCC[C@@H]1OCCC2**

{"conformer": "1", "shape": "H13-N1-C2-C3 72°; N1-C2-C3-C4 -65°; C2 on C3 axial; C12 on C3 equatorial; O9 on C8 equatorial; C2 on C3 axial; C4 on C3 equatorial; C7 on C8 equatorial", "energy_above_the_lowest_kcal_per_mol": 0.00}
{"conformer": "2", "shape": "H13-N1-C2-C3 -173°; N1-C2-C3-C4 180°; C2 on C3 axial; C12 on C3 equatorial; O9 on C8 equatorial; C2 on C3 axial; C4 on C3 equatorial; C7 on C8 equatorial; hydrogen bond N1-H···O9 2.21 Å", "energy_above_the_lowest_kcal_per_mol": 1.42}
{"conformer": "3", "shape": "H13-N1-C2-C3 76°; N1-C2-C3-C4 176°; C2 on C3 axial; C12 on C3 equatorial; O9 on C8 equatorial; C2 on C3 axial; C4 on C3 equatorial; C7 on C8 equatorial; hydrogen bond N1-H···O9 2.27 Å", "energy_above_the_lowest_kcal_per_mol": 2.93}
{"conformer": "4", "shape": "H13-N1-C2-C3 -77°; N1-C2-C3-C4 44°; C2 on C3 axial; C12 on C3 equatorial; O9 on C8 equatorial; C2 on C3 axial; C4 on C3 equatorial; C7 on C8 equatorial", "energy_above_the_lowest_kcal_per_mol": 3.82}
{"conformer": "5", "shape": "H13-N1-C2-C3 -57°; N1-C2-C3-C4 34°; C2 on C3 axial; C12 on C3 equatorial; O9 on C8 equatorial; C2 on C3 axial; C4 on C3 equatorial; C7 on C8 equatorial", "energy_above_the_lowest_kcal_per_mol": 4.75}

**C/C=C/N(C)CCC**

{"conformer": "1", "shape": "C2-C3-N4-C5 7°; C3-N4-C6-C7 -73°; N4-C6-C7-C8 179°", "energy_above_the_lowest_kcal_per_mol": 0.00}
{"conformer": "2", "shape": "C2-C3-N4-C5 7°; C3-N4-C6-C7 -87°; N4-C6-C7-C8 61°", "energy_above_the_lowest_kcal_per_mol": 0.26}
{"conformer": "3", "shape": "C2-C3-N4-C5 -6°; C3-N4-C6-C7 -58°; N4-C6-C7-C8 -55°", "energy_above_the_lowest_kcal_per_mol": 0.94}
{"conformer": "4", "shape": "C2-C3-N4-C5 153°; C3-N4-C6-C7 74°; N4-C6-C7-C8 -177°", "energy_above_the_lowest_kcal_per_mol": 1.03}

**C/C=C\N(C)CCC**

{"conformer": "1", "shape": "C2-C3-N4-C5 -71°; C3-N4-C6-C7 -69°; N4-C6-C7-C8 179°", "energy_above_the_lowest_kcal_per_mol": 0.00}
{"conformer": "2", "shape": "C2-C3-N4-C5 170°; C3-N4-C6-C7 64°; N4-C6-C7-C8 -178°", "energy_above_the_lowest_kcal_per_mol": 0.68}
{"conformer": "3", "shape": "C2-C3-N4-C5 7°; C3-N4-C6-C7 -76°; N4-C6-C7-C8 178°", "energy_above_the_lowest_kcal_per_mol": 0.81}
{"conformer": "4", "shape": "C2-C3-N4-C5 -4°; C3-N4-C6-C7 90°; N4-C6-C7-C8 -62°", "energy_above_the_lowest_kcal_per_mol": 0.92}

**COC(=O)[C@H]1NCC[C@H](Cl)[C@@H](CCC[C@@H]2CO[C@H]3NCNC[C@@H]23)N1**

{"conformer": "1", "shape": "C1-O2-C3-O4 0°; O2-C3-C5-N6 -1°; C9-C11-C12-C13 -82°; C11-C12-C13-C14 -65°; C12-C13-C14-C15 -54°; O17 on C18 axial; C15 on C23 equatorial", "energy_above_the_lowest_kcal_per_mol": 0.00}
{"conformer": "2", "shape": "C1-O2-C3-O4 0°; O2-C3-C5-N6 -155°; C9-C11-C12-C13 -150°; C11-C12-C13-C14 -59°; C12-C13-C14-C15 -178°; O17 on C18 axial; C15 on C23 equatorial", "energy_above_the_lowest_kcal_per_mol": 1.12}
{"conformer": "3", "shape": "C1-O2-C3-O4 -1°; O2-C3-C5-N6 -157°; C9-C11-C12-C13 -167°; C11-C12-C13-C14 93°; C12-C13-C14-C15 -58°; O17 on C18 axial; C15 on C23 equatorial", "energy_above_the_lowest_kcal_per_mol": 1.27}
{"conformer": "4", "shape": "C1-O2-C3-O4 0°; O2-C3-C5-N6 172°; C9-C11-C12-C13 57°; C11-C12-C13-C14 171°; C12-C13-C14-C15 176°; O17 on C18 equatorial; C15 on C23 axial", "energy_above_the_lowest_kcal_per_mol": 1.30}
{"conformer": "5", "shape": "C1-O2-C3-O4 0°; O2-C3-C5-N6 169°; C9-C11-C12-C13 -166°; C11-C12-C13-C14 -176°; C12-C13-C14-C15 -180°", "energy_above_the_lowest_kcal_per_mol": 2.26}

**COC(=O)[C@H]1NCC[C@@H](Cl)[C@@H](CCC[C@H]2CO[C@H]3NCNC[C@H]23)N1**

{"conformer": "1", "shape": "C1-O2-C3-O4 -1°; O2-C3-C5-N6 180°; C9-C11-C12-C13 -163°; C11-C12-C13-C14 -174°; C12-C13-C14-C15 66°; O17 on C18 equatorial; C15 on C23 equatorial; hydrogen bond N6-H···O4 2.17 Å", "energy_above_the_lowest_kcal_per_mol": 0.00}
{"conformer": "2", "shape": "C1-O2-C3-O4 0°; O2-C3-C5-N6 9°; C9-C11-C12-C13 -57°; C11-C12-C13-C14 -56°; C12-C13-C14-C15 -53°; O17 on C18 equatorial; C15 on C23 equatorial", "energy_above_the_lowest_kcal_per_mol": 0.78}
{"conformer": "3", "shape": "C1-O2-C3-O4 0°; O2-C3-C5-N6 76°; C9-C11-C12-C13 -56°; C11-C12-C13-C14 -177°; C12-C13-C14-C15 64°", "energy_above_the_lowest_kcal_per_mol": 2.03}
{"conformer": "4", "shape": "C1-O2-C3-O4 0°; O2-C3-C5-N6 -133°; C9-C11-C12-C13 -178°; C11-C12-C13-C14 53°; C12-C13-C14-C15 56°", "energy_above_the_lowest_kcal_per_mol": 2.26}
{"conformer": "5", "shape": "C1-O2-C3-O4 0°; O2-C3-C5-N6 -139°; C9-C11-C12-C13 -169°; C11-C12-C13-C14 -175°; C12-C13-C14-C15 179°", "energy_above_the_lowest_kcal_per_mol": 2.26}